Calculated geometry and vibrations (gas phase, Å, at the energy minimum):

C[C@@]1(/C=N\O)S[C@H]1CN, C5H10N2OS:

Frequencies (harmonic, cm-1): 63, 92, 107, 177, 212, 220, 237, 275, 323, 335, 378, 426, 468, 570, 599, 666, 768, 810, 876, 892, 912, 924, 1003, 1027, 1082, 1099, 1116, 1165, 1252, 1279, 1322, 1350, 1374, 1393, 1411, 1420, 1488, 1500, 1515, 1672, 1692, 3046, 3071, 3114, 3119, 3139, 3152, 3193, 3501, 3582, 3840
Zero-point energy: 97.6 kcal/mol
Entropy at 298.15 K (vibrations below 60 cm^-1 counted as 60): 416.7 J/(mol K)
Rotational constants (GHz): 1.549, 1.327, 0.899

19
C5H10N2OS
H 2.29 -0.33 1.58
H -1.66 -0.77 0.72
C -0.61 0.36 -0.77
C 0.73 0.86 -0.34
H 0.73 -0.70 1.79
H 0.49 -3.06 -0.48
H 0.16 1.68 1.55
S -0.23 2.04 -1.34
H -2.70 0.23 -0.31
C -1.75 0.20 0.22
N 1.41 0.04 1.91
H 1.84 1.92 1.13
H -1.74 1.00 0.95
N -0.21 -1.88 -1.73
C 1.02 1.20 1.10
O 0.23 -2.14 -0.42
H 1.56 0.43 -0.88
C -0.60 -0.67 -1.85
H -0.96 -0.42 -2.84

C[C@@]1(/C=N\OC(F)F)CCCNC1, C8H14F2N2O:

Frequencies (harmonic, cm-1): 32, 40, 87, 105, 153, 182, 221, 249, 277, 291, 344, 380, 421, 432, 455, 495, 524, 563, 612, 651, 698, 782, 812, 873, 895, 900, 916, 929, 946, 966, 1005, 1046, 1066, 1093, 1115, 1159, 1162, 1174, 1179, 1201, 1209, 1232, 1279, 1317, 1332, 1348, 1358, 1375, 1386, 1390, 1407, 1412, 1426, 1484, 1488, 1494, 1502, 1503, 1512, 1516, 1698, 2937, 2946, 3019, 3036, 3046, 3063, 3089, 3095, 3105, 3122, 3150, 3154, 3172, 3547
Zero-point energy: 142.4 kcal/mol
Entropy at 298.15 K (vibrations below 60 cm^-1 counted as 60): 463.4 J/(mol K)
Rotational constants (GHz): 1.545, 0.436, 0.399

27
C8H14F2N2O
C -1.32 -0.33 -0.06
H 0.93 -1.91 -0.31
C 1.59 -1.19 0.16
F -0.77 -0.98 -3.88
O -1.12 0.41 -2.16
N -1.79 -0.45 -1.24
H 2.59 -1.36 -0.25
H 1.85 -2.45 1.89
F -1.29 1.10 -4.21
H -1.06 0.45 2.47
H -1.53 2.27 0.75
C -0.10 0.26 1.98
C 1.60 -1.41 1.66
C -0.22 0.56 0.48
N 0.27 -1.13 2.18
H 1.86 0.94 0.23
H 1.08 0.39 -1.24
H 0.20 2.65 0.75
H 0.22 -1.36 3.17
H -0.62 2.29 -0.77
C -0.57 2.03 0.28
H -2.57 -0.25 -3.45
H 2.36 -0.77 2.12
H 0.64 0.96 2.40
C 1.13 0.23 -0.17
C -1.52 0.04 -3.42
H -1.83 -0.99 0.64

C[C@@]1(/C=N/c2ccc(C(F)(F)F)c3sncc23)CCOC1, C14H13F3N2OS:

Frequencies (harmonic, cm-1): 6, 18, 36, 50, 75, 89, 110, 133, 157, 172, 190, 214, 229, 254, 279, 290, 330, 337, 360, 423, 447, 452, 494, 499, 552, 552, 575, 589, 617, 640, 669, 695, 710, 722, 754, 776, 783, 821, 850, 870, 906, 919, 945, 954, 962, 967, 976, 984, 1007, 1041, 1055, 1120, 1121, 1174, 1180, 1184, 1198, 1210, 1223, 1229, 1236, 1261, 1265, 1303, 1322, 1340, 1360, 1362, 1378, 1389, 1394, 1403, 1416, 1484, 1488, 1501, 1507, 1521, 1533, 1536, 1613, 1638, 1707, 2989, 3010, 3033, 3050, 3066, 3087, 3105, 3109, 3119, 3136, 3196, 3210, 3216
Zero-point energy: 159.3 kcal/mol
Entropy at 298.15 K (vibrations below 60 cm^-1 counted as 60): 586.3 J/(mol K)
Rotational constants (GHz): 0.593, 0.137, 0.121

34
C14H13F3N2OS
C -0.22 -0.87 2.93
H -0.56 -1.27 -1.73
C 0.88 2.41 -0.79
S -0.45 -3.25 3.46
F 0.28 -5.71 1.38
C -0.36 -1.49 1.64
H 2.32 2.76 0.79
H 1.15 1.88 -2.91
H -1.82 4.06 -1.58
C 0.68 0.95 -0.52
H 2.45 3.88 -0.58
C -0.35 -0.90 0.36
C -0.52 -1.71 -0.74
H 1.36 0.27 -1.05
C 0.68 2.63 -2.29
H -0.10 0.19 3.09
C -0.80 -5.17 0.81
H 0.05 4.29 -0.17
H -2.14 2.40 -1.03
H -0.62 2.91 0.73
C -0.66 -3.69 0.65
O -0.71 2.56 -2.49
C -0.50 -2.87 1.78
C -0.67 -3.10 -0.59
H 3.04 2.22 -0.73
F -1.84 -5.49 1.61
N -0.22 0.50 0.26
F -0.99 -5.80 -0.35
C 2.25 2.84 -0.30
H 1.08 3.62 -2.57
C -0.28 3.25 -0.25
N -0.25 -1.68 3.96
C -1.36 3.10 -1.33
H -0.81 -3.72 -1.47

C[C@@]1(/C=N\c2ccc(C(F)(F)F)c3sncc23)CCOC1, C14H13F3N2OS:

Frequencies (harmonic, cm-1): 2, 28, 33, 41, 82, 101, 110, 134, 151, 185, 189, 200, 241, 263, 281, 304, 331, 360, 368, 418, 449, 483, 489, 495, 515, 555, 584, 601, 645, 656, 662, 695, 718, 738, 751, 769, 776, 799, 858, 870, 904, 923, 926, 940, 966, 967, 974, 984, 992, 1013, 1048, 1120, 1122, 1172, 1181, 1188, 1197, 1208, 1222, 1226, 1245, 1255, 1264, 1300, 1302, 1331, 1361, 1372, 1377, 1391, 1398, 1413, 1435, 1482, 1494, 1504, 1507, 1526, 1532, 1542, 1612, 1634, 1721, 2982, 3037, 3050, 3065, 3078, 3091, 3092, 3114, 3126, 3129, 3200, 3204, 3216
Zero-point energy: 159.5 kcal/mol
Entropy at 298.15 K (vibrations below 60 cm^-1 counted as 60): 581.4 J/(mol K)
Rotational constants (GHz): 0.501, 0.176, 0.161

34
C14H13F3N2OS
H -2.94 1.55 0.06
C 0.70 -0.64 2.64
C -2.21 1.77 0.82
C -0.08 -1.24 1.63
C -0.47 -0.68 -3.37
C -0.21 -0.97 -1.89
H 1.17 1.80 -2.97
H 1.61 -2.00 -2.44
H 0.07 -2.28 1.39
O 0.68 -0.01 -3.84
H -1.37 -0.05 -3.48
H -0.61 -1.59 -3.97
C 0.46 0.35 -1.49
C 1.24 0.73 -2.75
F 2.25 0.48 4.57
C 1.36 1.32 4.05
C -1.05 -0.52 0.96
C -1.50 -1.31 -1.20
S -0.98 3.05 2.51
H 1.10 0.26 -0.62
H -2.23 -1.82 -1.83
C 0.77 -2.15 -1.77
C -0.48 1.42 2.33
H 2.30 0.47 -2.68
H 1.14 -2.24 -0.75
N -2.17 2.96 1.35
F 2.03 2.38 3.57
F 0.61 1.78 5.06
H -0.30 1.10 -1.28
H 0.28 -3.09 -2.05
N -1.88 -1.11 -0.00
C 0.52 0.68 2.99
H 1.45 -1.23 3.14
C -1.27 0.82 1.33